Bond lengths and angles (computed, gas phase, atoms numbered as in the SMILES, hydrogens last):

C/N=C/CC(C)C

bond,length (Å)
C1-N2,1.450
N2=C3,1.268
C3-C4,1.493
C4-C5,1.532
C5-C6,1.523
C5-C7,1.523

angle,value (degrees)
C1-N2-C3,117.1
N2-C3-C4,122.5
C3-C4-C5,112.6
C4-C5-C6,110.1
C4-C5-C7,111.1
C6-C5-C7,110.7

C=C[C@@H](C[C@H](C=C)N(C)C)N(C)C

bond,length (Å)
C1=C2,1.333
C2-C3,1.507
C3-C4,1.532
C4-C5,1.537
C5-C6,1.503
C6=C7,1.332
C5-N8,1.465
N8-C9,1.454
N8-C10,1.455
C3-N11,1.475
N11-C12,1.451
N11-C13,1.454

angle,value (degrees)
C1-C2-C3,123.9
C2-C3-C4,112.5
C2-C3-N11,113.1
C4-C3-N11,109.2
C3-C4-C5,115.0
C4-C5-C6,111.2
C4-C5-N8,111.6
C6-C5-N8,110.2
C5-C6-C7,123.6
C5-N8-C9,110.5
C5-N8-C10,111.7
C9-N8-C10,109.2
C3-N11-C12,111.9
C3-N11-C13,113.6

CC(C)c1cnc(C#N)cn1

bond,length (Å)
C1-C2,1.527
C2-C3,1.527
C2-C4,1.503
C4:C5,1.400
C5:N6,1.328
N6:C7,1.336
C7-C8,1.440
C8#N9,1.157
C7:C10,1.393
C10:N11,1.330
N11:C4,1.336

angle,value (degrees)
C1-C2-C3,111.0
C1-C2-C4,110.2
C3-C2-C4,110.4
C2-C4-C5,121.7
C2-C4-N11,117.7
C5-C4-N11,120.6
C4-C5-N6,123.0
C5-N6-C7,115.5
N6-C7-C8,117.9
N6-C7-C10,122.2
C8-C7-C10,119.9
C7-C8-N9,177.4
C7-C10-N11,121.6
C10-N11-C4,117.0

C=C[C@@H](F)OC(=O)Cc1ccc(OC)cc1

bond,length (Å)
C1=C2,1.329
C2-C3,1.492
C3-F4,1.377
C3-O5,1.399
O5-C6,1.363
C6=O7,1.199
C6-C8,1.507
C8-C9,1.509
C9:C10,1.389
C10:C11,1.394
C11:C12,1.392
C12-O13,1.359
O13-C14,1.415
C12:C15,1.396
C15:C16,1.384
C16:C9,1.397

angle,value (degrees)
C1-C2-C3,124.1
C2-C3-F4,109.2
C2-C3-O5,109.9
F4-C3-O5,108.0
C3-O5-C6,116.8
O5-C6-O7,124.1
O5-C6-C8,109.8
O7-C6-C8,126.1
C6-C8-C9,110.4
C8-C9-C10,120.3
C8-C9-C16,121.2
C10-C9-C16,118.4
C9-C10-C11,121.4
C10-C11-C12,119.4

CP(C)[C@@H](N)CO

bond,length (Å)
C1-P2,1.838
P2-C3,1.838
P2-C4,1.859
C4-N5,1.468
C4-C6,1.522
C6-O7,1.411

angle,value (degrees)
C1-P2-C3,98.7
C1-P2-C4,100.0
C3-P2-C4,98.4
P2-C4-N5,112.7
P2-C4-C6,111.9
N5-C4-C6,107.1
C4-C6-O7,110.7

C=C[C@@H](OC/C=C\C=O)[S@@](C)=O

bond,length (Å)
C1=C2,1.332
C2-C3,1.488
C3-O4,1.402
O4-C5,1.438
C5-C6,1.497
C6=C7,1.341
C7-C8,1.475
C8=O9,1.215
C3-S10,1.854
S10-C11,1.795
S10=O12,1.488

angle,value (degrees)
C1-C2-C3,123.4
C2-C3-O4,108.4
C2-C3-S10,110.5
O4-C3-S10,107.7
C3-O4-C5,115.3
O4-C5-C6,110.5
C5-C6-C7,126.2
C6-C7-C8,125.2
C7-C8-O9,121.4
C3-S10-C11,96.6
C3-S10-O12,105.9
C11-S10-O12,105.8